**Computed tautomeric equilibria (gas phase, 298.15 K, ±0.3 to 0.7 kcal/mol)**

tautomer A,tautomer B,ΔH (A to B) (kcal/mol),ΔG (A to B) (kcal/mol)
O=C(O)c1ccnc(CCO)n1,O=C(O)C1=CC=NC(=CCO)N1,22.3,21.6
O=C(O)c1ccnc(CCO)n1,O=C(O)C1=NC(=CCO)NC=C1,19.7,19.3
O=C(O)c1nccc(Cc2ccccc2)n1,O=C(O)C1=NC=CC(=Cc2ccccc2)N1,8.0,8.1
O=C(O)c1nccc(Cc2ccccc2)n1,O=C(O)C1=NC(=Cc2ccccc2)C=CN1,9.1,9.2
O=Cc1ccnc(Cc2ccccc2)n1,O=CC1=CC=NC(=Cc2ccccc2)N1,17.0,17.0
O=Cc1ccnc(Cc2ccccc2)n1,O=CC1=NC(=Cc2ccccc2)NC=C1,17.4,17.3
OB(O)c1nccc(Cc2ccccc2)n1,OB(O)C1=NC=CC(=Cc2ccccc2)N1,10.7,10.7
OB(O)c1nccc(Cc2ccccc2)n1,OB(O)C1=NC(=Cc2ccccc2)C=CN1,12.4,12.2
OCCc1ncccn1,OCC=C1N=CC=CN1,21.8,21.5
OCc1ccnc(S)n1,OCc1cc[nH]c(=S)n1,5.2,5.6
OCc1ccnc(S)n1,OCc1ccnc(=S)[nH]1,8.8,8.8
Oc1ccnc(-c2ccncc2)n1,O=c1cc[nH]c(-c2ccncc2)n1,10.0,9.5
Oc1ccnc(-c2ccncc2)n1,O=c1ccnc(-c2ccncc2)[nH]1,1.2,1.0
Oc1ccnc(S)n1,O=C1CC=NC(S)=N1,21.6,20.9
Oc1ccnc(S)n1,O=c1ccnc(S)[nH]1,0.8,0.5
Oc1ccnc(S)n1,O=C1CC=NC(=S)N1,10.4,9.7
Oc1ccnc(S)n1,Oc1ccnc(=S)[nH]1,13.7,13.6
Oc1nccc(-c2ccncc2)n1,O=c1nc(-c2ccncc2)cc[nH]1,3.0,2.7
Oc1nccc(-c2ccncc2)n1,O=c1nccc(-c2ccncc2)[nH]1,4.5,4.2
Oc1ncccn1,O=c1nccc[nH]1,3.0,2.7
Sc1nccc(-c2cccs2)n1,S=c1nccc(-c2cccs2)[nH]1,9.1,9.1
Sc1nccc(-c2cccs2)n1,S=c1nc(-c2cccs2)cc[nH]1,6.0,6.1
c1ccc(Cc2nccc(C3CC3)n2)cc1,C1=CC(C2CC2)=NC(=Cc2ccccc2)N1,19.5,19.2
c1ccc(Cc2nccc(C3CC3)n2)cc1,C1=NC(=Cc2ccccc2)NC(C2CC2)=C1,21.2,21.0